Calculated positions (Å), a relaxed molecule. Atoms in no particular order

20
C8H10ClN
H -0.031 2.868 2.557
H 1.300 2.288 1.455
H -1.586 1.212 1.578
C 0.404 2.049 2.006
H -0.038 -2.367 -3.215
N -0.601 -0.773 -0.293
H 1.124 -0.006 2.414
H 0.984 0.110 -2.994
C -0.445 -2.358 -2.209
Cl 0.304 -3.752 -1.332
C 0.523 0.029 -2.023
C -0.532 1.054 1.385
H 0.912 2.006 -1.042
C 0.301 0.669 2.587
C 0.489 1.018 -1.002
C -0.157 -1.069 -1.556
H -0.207 0.552 3.533
H -1.034 -1.430 0.331
H -1.506 -2.587 -2.245
C -0.202 0.491 0.064

Bonds of each atom but hydrogen, with their lengths:
C4: H1 1.079, H2 1.079, C12 1.501, C14 1.501
N6: C16 1.371, H18 1.004, C20 1.373
C9: H5 1.085, Cl10 1.809, C16 1.473, H19 1.086
Cl10: C9 1.809
C11: H8 1.078, C15 1.422, C16 1.373
C12: H3 1.083, C4 1.501, C14 1.512, C20 1.473
C14: C4 1.501, H7 1.078, C12 1.512, H17 1.080
C15: C11 1.422, H13 1.075, C20 1.375
C16: N6 1.371, C9 1.473, C11 1.373
C20: N6 1.373, C12 1.473, C15 1.375

Aromatic bonds: N6:C16, N6:C20, C11:C15, C11:C16, C15:C20

SMILES: ClCc1ccc(C2CC2)[nH]1

Atoms in the order of the SMILES: Cl10, C9, C16, C11, C15, C20, C12, C14, C4, N6